A relaxed molecule, computed positions (Å). Atoms in the order of the SMILES, hydrogens last

COc1ccc([C@@H](C=O)/C=C/N(C)C)cc1:

atom,x (Å),y (Å),z (Å)
C1,2.663,3.291,3.026
O2,2.964,2.388,1.980
C3,1.935,2.021,1.171
C4,2.258,1.122,0.150
C5,1.280,0.687,-0.724
C6,-0.042,1.135,-0.608
C7,-1.096,0.635,-1.568
C8,-0.646,0.953,-2.982
O9,-0.563,0.155,-3.882
C10,-1.460,-0.813,-1.408
C11,-1.225,-1.504,-0.283
N12,-1.624,-2.801,-0.005
C13,-2.199,-3.550,-1.098
C14,-0.694,-3.563,0.806
C15,-0.345,2.030,0.406
C16,0.628,2.477,1.302
H17,2.290,4.238,2.634
H18,3.596,3.459,3.553
H19,1.928,2.869,3.713
H20,3.281,0.783,0.063
H21,1.536,-0.019,-1.503
H22,-1.984,1.268,-1.425
H23,-0.387,2.016,-3.145
H24,-1.953,-1.271,-2.255
H25,-0.691,-1.033,0.535
H26,-2.519,-4.522,-0.729
H27,-1.486,-3.699,-1.919
H28,-3.068,-3.025,-1.489
H29,-1.197,-4.443,1.206
H30,0.185,-3.892,0.238
H31,-0.356,-2.951,1.639
H32,-1.361,2.387,0.516
H33,0.353,3.169,2.082